Bond dissociation enthalpy by substituent, computed (gas phase, 298.15 K, from a machine-learned potential, ±0.6 kcal/mol):

substituent: molecule, product, bond dissociation enthalpy (kcal/mol)
amino: CS(=O)(=O)c1cccc(NC(=O)CN)c1, CS(=O)(=O)c1[c]ccc(NC(=O)CN)c1 + [H], 115.0
dimethylamino: CN(C)CC(=O)Nc1cccc(S(C)(=O)=O)c1, CN(C)CC(=O)Nc1cc[c]c(S(C)(=O)=O)c1 + [H], 115.0
methoxycarbonyl: COC(=O)CC(=O)Nc1cccc(S(C)(=O)=O)c1, COC(=O)CC(=O)Nc1cc[c]c(S(C)(=O)=O)c1 + [H], 115.0
hydroxymethyl: CS(=O)(=O)c1cccc(NC(=O)CCO)c1, CS(=O)(=O)c1[c]ccc(NC(=O)CCO)c1 + [H], 115.0
acetyl: CC(=O)CC(=O)Nc1cccc(S(C)(=O)=O)c1, CC(=O)CC(=O)Nc1cc[c]c(S(C)(=O)=O)c1 + [H], 115.1
formyl: CS(=O)(=O)c1cccc(NC(=O)CC=O)c1, CS(=O)(=O)c1[c]ccc(NC(=O)CC=O)c1 + [H], 115.0
methylsulfonyl: CS(=O)(=O)CC(=O)Nc1cccc(S(C)(=O)=O)c1, CS(=O)(=O)CC(=O)Nc1cc[c]c(S(C)(=O)=O)c1 + [H], 115.2
acetamido: CC(=O)NCC(=O)Nc1cccc(S(C)(=O)=O)c1, CC(=O)NCC(=O)Nc1cc[c]c(S(C)(=O)=O)c1 + [H], 115.1